Ag10 clusters (±0.05 eV), calculated

isomer,shape,neighbours per atom,mean bond (Å),relative energy (eV)
A,compact,5.2,2.78,0.0
B,compact,4.8,2.77,0.1
C,compact,4.8,2.77,0.2
D,compact,5.2,2.79,0.2
E,compact,4.8,2.77,0.2

Isomer A (Å):
atom,x,y,z
Ag,0.422,-1.466,3.648
Ag,2.088,0.644,3.010
Ag,-0.677,0.795,2.582
Ag,-1.643,-1.745,1.793
Ag,3.345,0.364,0.600
Ag,0.964,-0.969,1.019
Ag,3.343,2.877,1.813
Ag,-1.202,0.300,-0.052
Ag,1.023,1.802,0.600
Ag,0.831,3.069,3.012

Isomer B (Å):
10
Ag10
Ag      3.407     -0.465     -1.369
Ag      2.021     -2.866      2.740
Ag     -0.622      0.533      0.792
Ag      2.016      1.178      0.314
Ag      1.795      1.508     -2.425
Ag      1.324     -0.231      2.584
Ag      0.693     -0.751     -1.267
Ag      2.372     -2.724     -0.165
Ag      0.032     -2.129      1.026
Ag      3.634     -0.865      1.354

Isomer C (Å):
Ag (1.97, -0.41, -0.99); Ag (-0.24, 1.27, 2.95); Ag (-0.36, 0.67, -1.83); Ag (-1.02, -1.23, 1.90); Ag (-1.72, -1.42, -0.77); Ag (1.59, -0.52, 1.75); Ag (-1.73, 1.02, 0.56); Ag (0.30, -1.94, -2.68); Ag (0.62, -2.50, 0.07); Ag (0.88, 1.72, 0.41)


Ag4 clusters (±0.5 kcal/mol)

isomer  shape      neighbours per atom  mean bond (Å)  relative energy (kcal/mol)
A       flat       2.5                  2.68           0
B       flat       2.0                  2.65           8
C       flattened  2.0                  2.64           20

Isomer A (Å):
4
Ag4
Ag     -1.461     -1.805     -0.750
Ag      0.915     -3.071     -0.584
Ag      1.244     -5.398      0.743
Ag     -1.134     -4.131      0.578

Isomer B (Å):
Ag -0.832 0.769 0.228
Ag 0.484 -1.615 0.307
Ag 1.717 0.397 -0.699
Ag -2.951 2.104 0.727

Isomer C (Å):
4
Ag4
Ag     -0.976     -1.301      0.012
Ag     -0.107      0.325     -1.878
Ag     -0.643      0.782      1.600
Ag      1.388      1.384      0.024


Au16 clusters (±0.05 eV)

isomer: A, B, C, D, E
shape: compact, compact, compact, compact, compact
relative energy (eV): 0.0, 0.1, 0.2, 0.2, 0.2

Isomer A (Å):
16
Au16
Au     -0.659     -1.750      1.940
Au     -0.274      0.917      2.111
Au      1.367      3.150      1.947
Au     -0.707     -0.275     -0.273
Au      0.908     -3.581      3.281
Au      0.777      0.293     -2.526
Au      2.475     -0.537     -0.520
Au      1.167     -0.927      3.786
Au     -1.680     -2.857     -0.377
Au      1.072      1.786     -0.278
Au      2.531     -2.013      1.694
Au      0.685     -3.766      0.602
Au      0.636     -2.258     -1.667
Au      2.616      0.678      1.886
Au      2.991     -3.244     -0.736
Au      1.409      1.657      4.185

Isomer B (Å):
16
Au16
Au      3.576      0.894     -1.098
Au      2.867     -1.622     -0.592
Au      0.178     -2.450     -1.144
Au     -1.507     -0.355     -1.323
Au      1.231     -2.132      1.551
Au      2.144     -4.131     -0.079
Au      1.508      2.605     -0.790
Au     -0.414     -4.288      0.776
Au     -3.013      0.355      0.891
Au     -0.937     -2.768      3.054
Au     -0.605     -0.250      2.115
Au     -0.702      2.004     -2.381
Au      1.694      0.505      0.933
Au      1.095      0.035     -1.876
Au     -2.009     -2.150      0.588
Au     -0.750      1.762      0.368

Isomer C (Å):
Au -0.395 3.152 -0.320
Au 0.653 -3.203 -0.462
Au -0.347 -0.160 2.925
Au 2.576 -1.297 -1.031
Au -2.705 -0.305 -1.187
Au -0.898 1.420 -2.449
Au 1.513 -1.425 1.417
Au -2.963 2.406 -1.036
Au 2.304 0.280 3.336
Au 1.414 1.164 -1.106
Au -1.203 -1.534 0.765
Au -1.886 -2.881 -1.459
Au -1.652 1.105 0.940
Au 1.020 1.858 1.531
Au -0.000 -1.012 -1.981
Au 3.324 0.581 0.777


Cd5 clusters (±0.5 kcal/mol)

| isomer | shape | neighbours per atom | mean bond (Å) | relative energy (kcal/mol) |
| --- | --- | --- | --- | --- |
| A | long | 3.6 | 3.29 | 0 |
| B | long | 2.8 | 3.16 | 2 |

Isomer A (Å):
5
Cd5
Cd     -1.982      0.417     -3.721
Cd      0.256      0.546     -1.581
Cd     -2.477      2.504     -1.084
Cd     -0.164      2.919     -3.529
Cd      1.193      0.096     -4.811

Isomer B (Å):
Cd -3.374 0.250 0.060
Cd -1.831 -2.371 -0.599
Cd -3.369 -0.848 -2.854
Cd -0.772 0.396 -1.619
Cd -3.710 2.831 2.211